Calculated bond strengths (gas phase, 298.15 K, some bonds left out, ±0.5 kcal/mol)

COCN1C=CC=CC1:

bond: radicals formed | bond dissociation enthalpy (kcal/mol)
C-H: COCN1C=[C]C=CC1 + [H] | 115.9
C-H: COCN1C=CC=[C]C1 + [H] | 112.0
C-H: COCN1C=C[C]=CC1 + [H] | 111.2
C-H: COCN1[C]=CC=CC1 + [H] | 108.4
C-H: [CH2]OCN1C=CC=CC1 + [H] | 97.0
C-H: CO[CH]N1C=CC=CC1 + [H] | 93.2
C-O: [CH3] + [O]CN1C=CC=CC1 | 84.8
C-O: C[O] + [CH2]N1C=CC=CC1 | 79.9
C-H: COCN1[CH]C=CC=C1 + [H] | 68.9
C-N: [CH2]OC + C1=CC[N]C=C1 | 62.9

O=C=C(F)CCF:

C-F: [CH2]CC(F)=C=O + [F] | 112.9
C-F: O=C=[C]CCF + [F] | 100.3
C-H: O=C=C(F)C[CH]F + [H] | 100.1
C-C: O=C=[C]F + [CH2]CF | 93.5
C-H: O=C=C(F)[CH]CF + [H] | 79.3
C-C: [CH2]C(F)=C=O + [CH2]F | 68.9

CC=CC(=O)CCC:

C-H: CC=[C]C(=O)CCC + [H] | 109.9
C-H: C[C]=CC(=O)CCC + [H] | 107.4
C-C: [CH3] + [CH]=CC(=O)CCC | 102.0
C-H: [CH2]CCC(=O)C=CC + [H] | 101.4
C-H: C[CH]CC(=O)C=CC + [H] | 98.8
C-C: [CH]=CC + CCC[C]=O | 96.6
C-H: CC=CC(=O)[CH]CC + [H] | 91.5
C-C: [CH2]CC(=O)C=CC + [CH3] | 89.3
C-H: [CH2]C=CC(=O)CCC + [H] | 84.8
C-C: [CH2]C(=O)C=CC + [CH2]C | 83.1
C-C: CC=C[C]=O + [CH2]CC | 83.0

N#CCC(O)Cl:

C-C: [C]#N + [CH2]C(O)Cl | 118.4
O-H: N#CCC([O])Cl + [H] | 108.1
C-O: N#CC[CH]Cl + [OH] | 96.2
C-H: N#CC[C](O)Cl + [H] | 95.4
C-H: N#C[CH]C(O)Cl + [H] | 94.5
C-Cl: N#CC[CH]O + [Cl] | 82.5
C-C: [CH2]C#N + O[CH]Cl | 78.9

CC(C)CO[N+](=O)[O-]:

C-H: [CH2]C(C)CO[N+](=O)[O-] + [H] | 102.1
C-H: C[C](C)CO[N+](=O)[O-] + [H] | 96.9
C-C: C[CH]C + [CH2]O[N+](=O)[O-] | 89.2
C-C: [CH3] + C[CH]CO[N+](=O)[O-] | 88.9
C-O: [CH2]C(C)C + [O][N+](=O)[O-] | 84.0
N-O: CC(C)C[O] + O=[N+][O-] | 41.5

C#CC(C)CCC=O:

C-H: [C]#CC(C)CCC=O + [H] | 132.9
C-C: [C]#C + C[CH]CCC=O | 124.4
C-H: C#CC([CH2])CCC=O + [H] | 102.8
C-H: C#CC(C)[CH]CC=O + [H] | 100.8
C-H: C#CC(C)C[CH]C=O + [H] | 91.3
C-H: C#CC(C)CC[C]=O + [H] | 89.6
C-H: C#C[C](C)CCC=O + [H] | 87.2
C-C: C#CC([CH2])C + [CH2]C=O | 84.9
C-C: C#CC(C)C[CH2] + [CH]=O | 84.5
C-C: C#C[CH]CCC=O + [CH3] | 79.1
C-C: C#C[CH]C + [CH2]CC=O | 78.3

C=CCOC(=O)CC=O:

C-H: [CH]=CCOC(=O)CC=O + [H] | 111.4
C-H: C=[C]COC(=O)CC=O + [H] | 109.8
C-O: C=CC[O] + O=[C]CC=O | 100.5
C-C: [CH]=C + [CH2]OC(=O)CC=O | 99.9
C-H: C=CCOC(=O)[CH]C=O + [H] | 90.9
C-H: C=CCOC(=O)C[C]=O + [H] | 90.0
C-C: C=CCO[C]=O + [CH2]C=O | 84.4
C-H: C=C[CH]OC(=O)CC=O + [H] | 83.8
C-C: [CH2]C(=O)OCC=C + [CH]=O | 77.9
C-O: [CH2]C=C + [O]C(=O)CC=O | 75.6

C=CC(N=C=O)C(C)C:

C-H: [CH]=CC(N=C=O)C(C)C + [H] | 111.2
C-H: C=[C]C(N=C=O)C(C)C + [H] | 108.3
C-H: [CH2]C(C)C(C=C)N=C=O + [H] | 101.6
C-H: C=CC(N=C=O)[C](C)C + [H] | 97.8
C-C: [CH]=C + CC(C)[CH]N=C=O | 93.1
C-C: C=CC([CH]C)N=C=O + [CH3] | 89.4
C-H: C=C[C](N=C=O)C(C)C + [H] | 79.0
C-N: C=C[CH]C(C)C + [N]=C=O | 78.1
C-C: C=C[CH]N=C=O + C[CH]C | 69.3